Calculated conformers (gas phase, atoms numbered as in the SMILES, hydrogens last, from a machine-learned potential, ±0.4 kJ/mol)

NC[SiH2]Cc1ccc([N+](=O)[O-])cc1:

conformer: shape, ΔE (kJ/mol)
- 1: H14-N1-C2-Si3 178°; N1-C2-Si3-C4 -57°; C2-Si3-C4-C5 -57°; Si3-C4-C5-C6 87°; C7-C8-N9-O10 -180°, 0.0
- 2: H14-N1-C2-Si3 -174°; N1-C2-Si3-C4 63°; C2-Si3-C4-C5 -178°; Si3-C4-C5-C6 87°; C7-C8-N9-O10 0°, 5.7
- 3: H14-N1-C2-Si3 -73°; N1-C2-Si3-C4 55°; C2-Si3-C4-C5 59°; Si3-C4-C5-C6 75°; C7-C8-N9-O10 -179°, 7.0
- 4: H14-N1-C2-Si3 -65°; N1-C2-Si3-C4 75°; C2-Si3-C4-C5 -53°; Si3-C4-C5-C6 99°; C7-C8-N9-O10 -1°, 7.7
- 5: H14-N1-C2-Si3 176°; N1-C2-Si3-C4 172°; C2-Si3-C4-C5 59°; Si3-C4-C5-C6 82°; C7-C8-N9-O10 -179°, 8.0

COCOB(O)[C@@]1(SC)C[C@@H](N)S[C@H](O)C1:

- 1: C1-O2-C3-O4 -175°; O2-C3-O4-B5 -58°; C3-O4-B5-O6 15°; O4-B5-O6-H22 13°; O4-B5-C7-S8 96°; B5 on C7 axial; S8 on C7 equatorial; N12 on C11 axial; O15 on C14 equatorial; hydrogen bond O6-H···O2 1.95 Å, 0.0
- 2: C1-O2-C3-O4 -65°; O2-C3-O4-B5 173°; C3-O4-B5-O6 1°; O4-B5-O6-H22 167°; O4-B5-C7-S8 48°; hydrogen bond O6-H···N12 1.90 Å, 12.6
- 3: C1-O2-C3-O4 -65°; O2-C3-O4-B5 176°; C3-O4-B5-O6 9°; O4-B5-O6-H22 0°; O4-B5-C7-S8 -75°; B5 on C7 axial; S8 on C7 equatorial; N12 on C11 axial; O15 on C14 equatorial, 14.0
- 4: C1-O2-C3-O4 175°; O2-C3-O4-B5 52°; C3-O4-B5-O6 -10°; O4-B5-O6-H22 -12°; O4-B5-C7-S8 76°; hydrogen bond O6-H···O2 1.95 Å, 24.7

CSc1ccc([N+](=O)[O-])o1:

- 1: C1-S2-C3-C4 179°; C5-C6-N7-O8 0°, 0.0
- 2: C1-S2-C3-C4 0°; C5-C6-N7-O8 0°, 0.4